Computed isomers (isolated molecules, 298.15 K):

C4H3Cl2F3O (±0.8 kJ/mol)

| isomer | relative enthalpy (kJ/mol) |
| --- | --- |
| FC(F)(F)O[C@@H]1[C@@H](Cl)[C@H]1Cl | 0.0 |
| FC(F)(F)OC1[C@H](Cl)[C@H]1Cl | 1.6 |
| FC(F)(F)O[C@H]1[C@@H](Cl)[C@H]1Cl | 15.4 |

C11H19F2N3O3 (±1.2 kJ/mol)

| isomer | relative enthalpy (kJ/mol) |
| --- | --- |
| C[C@]12CCCC[C@@H]1N[C@H](N(N)C(F)F)O[C@@H]2C(=O)O | 0.0 |
| C[C@]12CCCC[C@H]1N[C@@H](N(N)C(F)F)O[C@H]2C(=O)O | 6.5 |
| C[C@]12CCCC[C@@H]1N[C@H](N(N)C(F)F)O[C@H]2C(=O)O | 22.4 |
| C[C@]12CCCC[C@H]1N[C@H](N(N)C(F)F)O[C@@H]2C(=O)O | 26.5 |

C7H10F3N3O (±1 kJ/mol)

| isomer | relative enthalpy (kJ/mol) |
| --- | --- |
| N#C[C@H]1COCC[C@H]1NNC(F)(F)F | 0.0 |
| N#C[C@H]1COCC[C@@H]1NNC(F)(F)F | 0.3 |

C5H7N3O2 (±0.8 kJ/mol)

| isomer | relative enthalpy (kJ/mol) |
| --- | --- |
| CNc1cc(/C=N\O)on1 | 0.0 |
| CNc1cc(/C=N/O)on1 | 2.3 |

C6H11N2OP (±1.9 kJ/mol)

| isomer | relative enthalpy (kJ/mol) |
| --- | --- |
| CP(C)n1cnc(CO)c1 | 0.0 |
| CP(C)/N=C/C=C/C(N)=O | 20.1 |
| CP(C)CN(C=O)CC#N | 43.0 |
| CP(C)COC(=N)CC#N | 71.9 |
| COc1cnn(P(C)C)c1 | 97.5 |
| CP(C)c1cc(CN)no1 | 148.3 |

C16H19N3O2 (±1.3 kJ/mol)

| isomer | relative enthalpy (kJ/mol) |
| --- | --- |
| NC[C@H]1CCC[C@@H](OC(=O)c2nccc3cnccc23)C1 | 0.0 |
| NC[C@H]1CCC[C@H](OC(=O)c2nccc3cnccc23)C1 | 0.1 |

C15H19N (±3 kJ/mol)

| isomer | relative enthalpy (kJ/mol) |
| --- | --- |
| CCc1ccc2ccc(C(C)(C)C)nc2c1 | 0.0 |
| CC(C)(C)c1cccc2ccc(CN)cc12 | 39.6 |

C10H16N4S (±1 kJ/mol)

| isomer | relative enthalpy (kJ/mol) |
| --- | --- |
| C1C[C@H]2CC[C@H](Sc3nn[nH]n3)C[C@@H]2C1 | 0.0 |
| C1C[C@H]2CC[C@@H](Sc3nn[nH]n3)C[C@H]2C1 | 2.2 |
| C1C[C@H]2CC[C@H](Sc3nn[nH]n3)C[C@H]2C1 | 2.2 |
| C1C[C@H]2CC[C@@H](Sc3nn[nH]n3)C[C@@H]2C1 | 3.0 |